Proton affinities, computed (gas phase, 298.15 K, ±0.02 eV):

**CS(=O)CCc1ccc(Cl)cc1**

ion formed: atom; proton affinity (eV)
- CS(=[OH+])CCc1ccc(Cl)cc1: O; 9.390

**CS(=O)CCc1ccc(F)cc1**

- CS(=[OH+])CCc1ccc(F)cc1: O; 9.395

**CS(=O)CCc1ccncc1**

- CS(=O)CCc1cc[nH+]cc1: N; 9.964
- CS(=[OH+])CCc1ccncc1: O; 9.287